Computed reaction enthalpies from bond strengths (gas phase, 298.15 K, bond dissociation enthalpies in kcal/mol, from a machine-learned potential, ±0.5 kcal/mol):

CCCC(C)CCN + hydrogen chloride, Cl → chloroethane, CCCl + CC(C)CCN
Broken: C-C in CCCC(C)CCN 88.0, Cl-H in hydrogen chloride, Cl 103.0
Formed: C-Cl in chloroethane, CCCl 84.7, C-H in CC(C)CCN 101.7
ΔH = 191.0 - 186.4 = 4.6 kcal/mol